## Isomers (computed, isolated molecules, 298.15 K)

### C10H14O2 (±0.5 kcal/mol)

| isomer | relative enthalpy (kcal/mol) |
| --- | --- |
| C=C(/C=C/CC(=O)O)C1CCC1 | 0.0 |
| C#C[C@H]1C[C@H](C(C)(C)C)C(=O)O1 | 3.8 |

### C6H7N3O (±0.2 kcal/mol)

| isomer | relative enthalpy (kcal/mol) |
| --- | --- |
| CC(=O)N/N=C/C=C\C#N | 0.0 |
| CC(=O)N/N=C\C=C/C#N | 4.0 |
| CC(=O)N/N=C/C=C/C#N | 0.7 |
| CC(=O)N/N=C\C=C\C#N | 4.0 |